Reaction enthalpies from bond strengths, calculated (isolated molecules, 298.15 K, bond dissociation enthalpies in kcal/mol, machine-learned potential, ±0.5 kcal/mol)

CP(C)C=C=CCO + methane, C → CCC=C=CP(C)C + water, O; broken C-O in CP(C)C=C=CCO 80.9, C-H in methane, C 104.7; formed C-C in CCC=C=CP(C)C 76.8, O-H in water, O 118.6; ΔH 185.6 - 195.4 = -9.8 kcal/mol